# Bonds broken and formed (calculated, gas phase, 298.15 K, bond dissociation enthalpies in kJ/mol, from a machine-learned potential, ±2 kJ/mol)

Cc1nc(N(C)C)cs1 + hydrogen peroxide, OO -> CN(C)c1csc(CO)n1 + water, O: ΔH -253.1 kJ/mol
  broken: C-H in Cc1nc(N(C)C)cs1 364.5, O-O in hydrogen peroxide, OO 209.5
  formed: C-O in CN(C)c1csc(CO)n1 330.7, H-O in water, O 496.4